Calculated reaction energies (isolated molecules, 298.15 K, machine-learned potential, ±0.02 eV)

reaction: type, reaction enthalpy (eV), ΔG (eV)
C#CCC1OC1C(C)C + ClCl -> C#CC(Cl)C1OC1C(C)C + Cl: chlorination of a saturated carbon, -1.111, -1.088
C#CCC1OC1C(C)C + [H][H] -> C=CCC1OC1C(C)C: hydrogenation of the C#C bond to C=C, -1.748, -1.367
C#CCC1OC1C(C)C + O -> C#CCC(O)C(O)C(C)C: opening of the epoxide with water, -0.891, -0.379
C#CCC1OC1C(C)C + ClCl -> C#CCC1OC1C(C)CCl + Cl: chlorination of a saturated carbon, -1.234, -1.204
C#CCC1OC1C(C)C + C -> C#CCC1OC1CC + CC: exchange of groups with methane, 0.203, 0.157
C#CCC1OC1C(C)C + C -> C#CC + CC(C)C1OC1C: exchange of groups with methane, 0.062, 0.010
C#CCC1OC1CO + [H][H] -> C=CCC1OC1CO: hydrogenation of the C#C bond to C=C, -1.762, -1.377
C#CCC1OC1CO + ClCl -> C#CC(Cl)C1OC1CO + Cl: chlorination of a saturated carbon, -1.096, -1.075
C#CCC1OC1CO -> C#CCC1OC1=C + O: loss of water, 0.704, 0.212
C#CCC1OC1CO + C -> C#CC + CC1OC1CO: exchange of groups with methane, 0.040, -0.003
C#CCC1OC1CO + ClCl -> C#CCC1OC1(Cl)CO + Cl: chlorination of a saturated carbon, -1.368, -1.332
C#CCC1OC1CO + O -> C#CCC(O)C(O)CO: opening of the epoxide with water, -1.062, -0.558
C#CCC1OC1CO -> C#CCC1OC1C=O + [H][H]: loss of hydrogen from the alcohol, 0.859, 0.473
C#CCC1OC1CO + C -> C#C + CCC1OC1CO: exchange of groups with methane, 0.257, 0.265
C#CCC1OC1Cl + C -> C#CC + CC1OC1Cl: exchange of groups with methane, 0.012, -0.032
C#CCC1OC1Cl + O -> C#CCC(O)C(O)Cl: opening of the epoxide with water, -1.211, -0.722
C#CCC1OC1Cl -> C#CCC1=CO1 + Cl: loss of hydrogen chloride, 2.670, 2.137
C#CCC1OC1Cl + ClCl -> C#CC(Cl)C1OC1Cl + Cl: chlorination of a saturated carbon, -1.076, -1.040
C#CCC1OC1Cl + O -> C#CCC1OC1O + Cl: exchange of chlorine for hydroxyl, -0.033, -0.012
C#CCC1OC1Cl + [H][H] -> C=CCC1OC1Cl: hydrogenation of the C#C bond to C=C, -1.783, -1.392
C#CCC1OC1Cl + ClCl -> C#CCC1(Cl)OC1Cl + Cl: chlorination of a saturated carbon, -1.286, -1.245
C#CCC1OC1Cl + C -> C#C + CCC1OC1Cl: exchange of groups with methane, 0.230, 0.237
C#CCC1OC1F + [H][H] -> C=CCC1OC1F: hydrogenation of the C#C bond to C=C, -1.776, -1.399
C#CCC1OC1F + O -> C#CCC(O)C(O)F: opening of the epoxide with water, -1.237, -0.758
C#CCC1OC1F + C -> C#CC + CC1OC1F: exchange of groups with methane, 0.015, -0.036
C#CCC1OC1F + C -> C#C + CCC1OC1F: exchange of groups with methane, 0.233, 0.234
C#CCC1OC1F + ClCl -> C#CC(Cl)C1OC1F + Cl: chlorination of a saturated carbon, -1.072, -1.050
C#CCC1OC1F + ClCl -> C#CCC1OC1(F)Cl + Cl: chlorination of a saturated carbon, -1.236, -1.205
C=CCC1OC1Br + ClCl -> C=CC(Cl)C1OC1Br + Cl: chlorination of a saturated carbon, -1.223, -1.187
C=CCC1OC1Br + N -> C=CCC1OC1N + Br: exchange of bromine for amino, -0.127, -0.099
C=CCC1OC1Br + C -> C=CC + CC1OC1Br: exchange of groups with methane, 0.080, 0.000
C=CCC1OC1Br + C -> C=C + CCC1OC1Br: exchange of groups with methane, 0.193, 0.158
C=CCC1OC1Br + O -> CC(O)CC1OC1Br: addition of water to the C=C bond, -0.581, -0.065
C=CCC1OC1Br + ClCl -> C=CCC1OC1(Cl)Br + Cl: chlorination of a saturated carbon, -1.175, -1.142
C=CCC1OC1Br + C=CC=C -> BrC1OC1CC1CC=CCC1: Diels-Alder reaction with 1,3-butadiene, -1.733, -1.088
C=CCC1OC1Br + Br -> BrCCCC1OC1Br: addition of hydrogen bromide to the C=C bond, -0.774, -0.281
C=CCC1OC1C + O -> CC(O)CC1OC1C: addition of water to the C=C bond, -0.618, -0.109
C=CCC1OC1C + Cl -> CC1OC1CCCCl: addition of hydrogen chloride to the C=C bond, -0.659, -0.186
C=CCC1OC1C + Cl -> CC(Cl)CC1OC1C: addition of hydrogen chloride to the C=C bond, -0.796, -0.327
C=CCC1OC1C + Br -> CC1OC1CCCBr: addition of hydrogen bromide to the C=C bond, -0.755, -0.275
C=CCC1OC1C + C=CC=C -> CC1OC1CC1CC=CCC1: Diels-Alder reaction with 1,3-butadiene, -1.725, -1.078
C=CCC1OC1C + ClCl -> C=CCC1(Cl)OC1C + Cl: chlorination of a saturated carbon, -1.391, -1.358
C=CCC1OC1C + [H][H] -> CCCC1OC1C: hydrogenation of the C=C bond, -1.319, -0.945
C=CCC1OC1C + ClCl -> C=CCC1OC1(C)Cl + Cl: chlorination of a saturated carbon, -1.395, -1.362
C=CCC1OC1CC + Br -> CCC1OC1CCCBr: addition of hydrogen bromide to the C=C bond, -0.753, -0.264
C=CCC1OC1CC + [H][H] -> CCCC1OC1CC: hydrogenation of the C=C bond, -1.319, -0.945
C=CCC1OC1CC + O -> C=CCC(O)C(O)CC: opening of the epoxide with water, -0.968, -0.485
C=CCC1OC1CC + O -> CCC1OC1CC(C)O: addition of water to the C=C bond, -0.618, -0.108
C=CCC1OC1CC + C=CC=C -> CCC1OC1CC1CC=CCC1: Diels-Alder reaction with 1,3-butadiene, -1.719, -1.069
C=CCC1OC1CC + Br -> CCC1OC1CC(C)Br: addition of hydrogen bromide to the C=C bond, -0.866, -0.388
C=CCC1OC1CC + ClCl -> C=CCC1OC1CCCl + Cl: chlorination of a saturated carbon, -1.242, -1.212
C=CCC1OC1CC + Cl -> CCC1OC1CC(C)Cl: addition of hydrogen chloride to the C=C bond, -0.787, -0.314
CC(=O)C1OC1C#N + ClCl -> CC(=O)C1(Cl)OC1C#N + Cl: chlorination of a saturated carbon, -1.165, -1.131
CC(=O)C1OC1C#N + O -> CC(=O)C(O)C(O)C#N: opening of the epoxide with water, -1.130, -0.652
CC(=O)C1OC1C#N + CO -> COC(C)(O)C1OC1C#N: addition of methanol to the carbonyl group, -0.538, 0.048
CC(=O)C1OC1C#N + O -> CC(O)(O)C1OC1C#N: hydration of the carbonyl group, -0.381, 0.144
CC(=O)C1OC1C#N + C -> CC + N#CC1OC1C=O: exchange of groups with methane, 0.472, 0.442
CC(=O)C1OC1C#N + [H][H] -> CC(O)C1OC1C#N: hydrogenation of the C=O bond, -0.762, -0.373
CC(=O)C1OC1C#N + C -> C#N + CC(=O)C1OC1C: exchange of groups with methane, 0.023, 0.006
CC(=O)C1OC1C#N + CN -> CN=C(C)C1OC1C#N + O: imine formation with methylamine, -0.065, -0.044
CC(=O)C1OC1C(=O)O + O -> CC(O)(O)C1OC1C(=O)O: hydration of the carbonyl group, -0.342, 0.187
CC(=O)C1OC1C(=O)O + O -> CC(=O)C(O)C(O)C(=O)O: opening of the epoxide with water, -1.223, -0.706
CC(=O)C1OC1C(=O)O + C -> CC + O=CC1OC1C(=O)O: exchange of groups with methane, 0.455, 0.427
CC(=O)C1OC1C(=O)O + C -> CC(=O)C1OC1C + O=CO: exchange of groups with methane, 0.149, 0.069
CC(=O)C1OC1C(=O)O + ClCl -> CC(=O)C1OC1(Cl)C(=O)O + Cl: chlorination of a saturated carbon, -1.094, -1.046
CC(=O)C1OC1C(=O)O -> CC(=O)C1CO1 + O=C=O: loss of carbon dioxide, -0.338, -0.791
CC(=O)C1OC1C(=O)O + CO -> COC(C)(O)C1OC1C(=O)O: addition of methanol to the carbonyl group, -0.484, 0.111
CC(=O)C1OC1C(=O)O + NO -> CC(=NO)C1OC1C(=O)O + O: oxime formation, -0.484, -0.393
CC(=O)C1OC1O + ClCl -> CC(=O)C1(Cl)OC1O + Cl: chlorination of a saturated carbon, -1.285, -1.251
CC(=O)C1OC1O + C -> CC1OC1O + CC=O: exchange of groups with methane, 0.398, 0.281
CC(=O)C1OC1O + O -> CC(=O)C(O)C(O)O: opening of the epoxide with water, -1.097, -0.636
CC(=O)C1OC1O + O -> CC(O)(O)C1OC1O: hydration of the carbonyl group, -0.307, 0.220
CC(=O)C1OC1O + CN -> CN=C(C)C1OC1O + O: imine formation with methylamine, -0.087, -0.051
CC(=O)C1OC1O + C#N -> CC(O)(C#N)C1OC1O: addition of hydrogen cyanide to the carbonyl group, -0.399, 0.080
CC(=O)C1OC1O + CO -> COC(C)(O)C1OC1O: addition of methanol to the carbonyl group, -0.459, 0.130
CC1OC1C1CCC1 + ClCl -> CC1OC1C1CC(Cl)C1 + Cl: chlorination of a saturated carbon, -1.391, -1.371
CC1OC1C1CCC1 + O -> CC(O)C(O)C1CCC1: opening of the epoxide with water, -0.904, -0.437
CC1OC1C1CCC1 + [H][H] -> CCCCC1OC1C: opening of the four-membered ring with hydrogen, -1.457, -1.166
CC1OC1C1CCC1 + ClCl -> ClCC1OC1C1CCC1 + Cl: chlorination of a saturated carbon, -1.182, -1.169
CC1OC1C1CCC1 + [H][H] -> CCC(C)C1OC1C: opening of the four-membered ring with hydrogen, -1.533, -1.223
CC1OC1N(C)C + O -> CC(O)C(O)N(C)C: opening of the epoxide with water, -0.978, -0.502
CC1OC1N(C)C + ClCl -> CC1OC1N(C)CCl + Cl: chlorination of a saturated carbon, -1.429, -1.417
CC1OC1N(C)C + ClCl -> CN(C)C1OC1(C)Cl + Cl: chlorination of a saturated carbon, -1.372, -1.348